# Calculated vibrations of O=C(NC1CCCC1)[C@]12CCC[C@@H]1SCN2, C12H20N2OS (gas phase, harmonic)

Frequencies (harmonic, cm-1): 23, 44, 72, 80, 109, 127, 150, 160, 206, 241, 249, 298, 316, 376, 416, 434, 474, 498, 513, 593, 617, 630, 644, 704, 731, 765, 782, 797, 812, 825, 837, 878, 894, 900, 906, 910, 924, 948, 968, 1000, 1018, 1027, 1040, 1043, 1059, 1075, 1102, 1106, 1157, 1168, 1194, 1206, 1214, 1221, 1231, 1244, 1249, 1257, 1269, 1288, 1304, 1310, 1314, 1317, 1323, 1334, 1342, 1352, 1358, 1377, 1393, 1457, 1483, 1489, 1495, 1499, 1502, 1506, 1508, 1524, 1549, 1728, 2992, 3040, 3046, 3051, 3054, 3065, 3072, 3073, 3085, 3086, 3093, 3104, 3107, 3116, 3130, 3133, 3133, 3158, 3523, 3596
Zero-point energy: 198.9 kcal/mol
Entropy at 298.15 K (vibrations below 60 cm^-1 counted as 60): 512.5 J/(mol K)
Rotational constants (GHz): 0.853, 0.354, 0.315